## Conformers (computed, gas phase, atoms numbered as in the SMILES, hydrogens last, from a machine-learned potential, ±0.1 kcal/mol)

### FCCOC(=S)Cc1ccco1

| conformer | shape | energy above the lowest (kcal/mol) |
| --- | --- | --- |
| 1 | F1-C2-C3-O4 70°; C2-C3-O4-C5 179°; C3-O4-C5-S6 1°; O4-C5-C7-C8 53°; C5-C7-C8-C9 -116° | 0.00 |
| 2 | F1-C2-C3-O4 -70°; C2-C3-O4-C5 179°; C3-O4-C5-S6 -1°; O4-C5-C7-C8 -79°; C5-C7-C8-C9 -100° | 0.10 |
| 3 | F1-C2-C3-O4 69°; C2-C3-O4-C5 180°; C3-O4-C5-S6 1°; O4-C5-C7-C8 89°; C5-C7-C8-C9 111° | 0.16 |
| 4 | F1-C2-C3-O4 -65°; C2-C3-O4-C5 -84°; C3-O4-C5-S6 -5°; O4-C5-C7-C8 -77°; C5-C7-C8-C9 39° | 0.26 |
| 5 | F1-C2-C3-O4 -68°; C2-C3-O4-C5 178°; C3-O4-C5-S6 3°; O4-C5-C7-C8 78°; C5-C7-C8-C9 -65° | 0.50 |

### FCOC(=S)COc1ccccc1

| conformer | shape | energy above the lowest (kcal/mol) |
| --- | --- | --- |
| 1 | F1-C2-O3-C4 82°; C2-O3-C4-S5 -2°; O3-C4-C6-O7 -27°; C4-C6-O7-C8 -68°; C6-O7-C8-C9 -6° | 0.00 |
| 2 | F1-C2-O3-C4 -178°; C2-O3-C4-S5 -2°; O3-C4-C6-O7 -25°; C4-C6-O7-C8 -70°; C6-O7-C8-C9 -1° | 0.40 |
| 3 | F1-C2-O3-C4 -79°; C2-O3-C4-S5 -3°; O3-C4-C6-O7 -20°; C4-C6-O7-C8 -72°; C6-O7-C8-C9 0° | 0.42 |
| 4 | F1-C2-O3-C4 -81°; C2-O3-C4-S5 -2°; O3-C4-C6-O7 -175°; C4-C6-O7-C8 79°; C6-O7-C8-C9 178° | 0.43 |
| 5 | F1-C2-O3-C4 179°; C2-O3-C4-S5 1°; O3-C4-C6-O7 -169°; C4-C6-O7-C8 77°; C6-O7-C8-C9 177° | 0.87 |

### FCOC(=S)Cc1ccc(F)cc1

| conformer | shape | energy above the lowest (kcal/mol) |
| --- | --- | --- |
| 1 | F1-C2-O3-C4 -82°; C2-O3-C4-S5 0°; O3-C4-C6-C7 73°; C4-C6-C7-C8 86° | 0.00 |
| 2 | F1-C2-O3-C4 -180°; C2-O3-C4-S5 -2°; O3-C4-C6-C7 -80°; C4-C6-C7-C8 -93° | 0.16 |
| 3 | F1-C2-O3-C4 -80°; C2-O3-C4-S5 -4°; O3-C4-C6-C7 -76°; C4-C6-C7-C8 99° | 0.24 |
| 4 | F1-C2-O3-C4 -73°; C2-O3-C4-S5 176°; O3-C4-C6-C7 -74°; C4-C6-C7-C8 -44° | 5.63 |
| 5 | F1-C2-O3-C4 -80°; C2-O3-C4-S5 -163°; O3-C4-C6-C7 105°; C4-C6-C7-C8 -92° | 7.86 |